Calculated reaction thermochemistry (gas phase, 298.15 K, ±0.03 eV)

{"reaction": "CC(=O)Oc1nc(C=O)c[nH]1 + O = CC(=O)Oc1nc(C(O)O)c[nH]1", "type": "hydration of the carbonyl group", "heat_of_reaction_ev": -0.148, "gibbs_energy_of_reaction_ev": 0.339, "log10_k": -5.7}
{"reaction": "CC(=O)Oc1nc(C=O)c[nH]1 + ClCl = O=Cc1c[nH]c(OC(=O)CCl)n1 + Cl", "type": "chlorination of a saturated carbon", "heat_of_reaction_ev": -0.941, "gibbs_energy_of_reaction_ev": -0.903, "log10_k": 15.3}
{"reaction": "CC(=O)Oc1nc(C=O)c[nH]1 + CO = COC(O)c1c[nH]c(OC(C)=O)n1", "type": "addition of methanol to the carbonyl group", "heat_of_reaction_ev": -0.360, "gibbs_energy_of_reaction_ev": 0.192, "log10_k": -3.3}
{"reaction": "CC(=O)Oc1nc(C=O)c[nH]1 + OO = CC(=O)Oc1nc(C(=O)O)c[nH]1 + O", "type": "oxidation of the C(=O)-H group with hydrogen peroxide", "heat_of_reaction_ev": -3.778, "gibbs_energy_of_reaction_ev": -3.708, "log10_k": 62.7}
{"reaction": "CS(=O)COC=Cc1ccncc1 + [H][H] = CS(=O)COCCc1ccncc1", "type": "hydrogenation of the C=C bond", "heat_of_reaction_ev": -1.149, "gibbs_energy_of_reaction_ev": -0.757, "log10_k": 12.8}
{"reaction": "CS(=O)COC=Cc1ccncc1 + C = C=COCS(C)=O + Cc1ccncc1", "type": "exchange of groups with methane", "heat_of_reaction_ev": 0.278, "gibbs_energy_of_reaction_ev": 0.130, "log10_k": -2.2}
{"reaction": "CS(=O)COC=Cc1ccncc1 + C=CC=C = CS(=O)COC1CC=CCC1c1ccncc1", "type": "Diels-Alder reaction with 1,3-butadiene", "heat_of_reaction_ev": -1.678, "gibbs_energy_of_reaction_ev": -1.036, "log10_k": 17.5}
{"reaction": "CS(=O)COC=Cc1ccncc1 + O = CS(=O)COC(O)Cc1ccncc1", "type": "addition of water to the C=C bond", "heat_of_reaction_ev": -0.771, "gibbs_energy_of_reaction_ev": -0.263, "log10_k": 4.4}